**Computed enthalpies of isomers of C14H23N3O2S (gas phase, 298.15 K, ±1.3 kJ/mol)**

{"isomer": "O=S(=O)(CCCC[C@H]1C[C@@H]2CCCC[C@@H]21)c1nc[nH]n1", "relative_enthalpy_kj_per_mol": 0}
{"isomer": "O=S(=O)(CCCC[C@H]1C[C@H]2CCCC[C@@H]12)c1nc[nH]n1", "relative_enthalpy_kj_per_mol": 7}
{"isomer": "O=S(=O)(CCCC[C@H]1C[C@H]2CCCC[C@H]12)c1nc[nH]n1", "relative_enthalpy_kj_per_mol": 19}
{"isomer": "O=S(=O)(CCCC[C@H]1C[C@@H]2CCCC[C@H]21)c1nc[nH]n1", "relative_enthalpy_kj_per_mol": 28}